Bond dissociation enthalpies (calculated, gas phase, 298.15 K, some bonds left out, ±2 kJ/mol):

CC(C)(C)COC(=N)CBr:

bond: radicals formed; bond dissociation enthalpy (kJ/mol)
- C-H: [CH2]C(C)(C)COC(=N)CBr + [H] (hydrogen atom); 429.8
- N-H: CC(C)(C)COC(=[N])CBr + [H] (hydrogen atom); 416.3
- C-O: CC(C)(C)C[O] + N=[C]CBr; 415.8
- C-H: CC(C)(C)[CH]OC(=N)CBr + [H] (hydrogen atom); 414.3
- C-H: CC(C)(C)COC(=N)[CH]Br + [H] (hydrogen atom); 388.6
- C-C: CC(C)(C)CO[C]=N + [CH2]Br; 386.1
- C-C: [CH3] (methyl radical) + C[C](C)COC(=N)CBr; 368.0
- C-C: C[C](C)C (tert-butyl radical) + [CH2]OC(=N)CBr; 367.5
- C-O: [CH2]C(C)(C)C + N=C([O])CBr; 352.5
- C-Br: [CH2]C(=N)OCC(C)(C)C + [Br] (bromine atom); 264.4

CCc1cc(C(F)(F)F)ccn1:

- C-F: CCc1cc([C](F)F)ccn1 + [F] (fluorine atom); 495.2
- C-H: CCc1cc(C(F)(F)F)[c]cn1 + [H] (hydrogen atom); 481.4
- C-H: CCc1[c]c(C(F)(F)F)ccn1 + [H] (hydrogen atom); 477.6
- C-C: CCc1c[c]ccn1 + F[C](F)F; 454.0
- C-H: CCc1cc(C(F)(F)F)c[c]n1 + [H] (hydrogen atom); 449.7
- C-H: [CH2]Cc1cc(C(F)(F)F)ccn1 + [H] (hydrogen atom); 426.9
- C-C: [CH2]C (ethyl radical) + FC(F)(F)c1c[c]ncc1; 418.5
- C-H: C[CH]c1cc(C(F)(F)F)ccn1 + [H] (hydrogen atom); 366.7
- C-C: [CH3] (methyl radical) + [CH2]c1cc(C(F)(F)F)ccn1; 331.1

COC(=O)CC(C)OC(C)=O:

- C-H: [CH2]C(CC(=O)OC)OC(C)=O + [H] (hydrogen atom); 431.2
- C-O: COC(=O)CC(C)[O] + C[C]=O (acetyl radical); 423.1
- C-O: C[O] (methoxy radical) + CC(=O)OC(C)C[C]=O; 421.8
- C-H: [CH2]OC(=O)CC(C)OC(C)=O + [H] (hydrogen atom); 417.3
- C-H: COC(=O)C[C](C)OC(C)=O + [H] (hydrogen atom); 415.7
- C-H: [CH2]C(=O)OC(C)CC(=O)OC + [H] (hydrogen atom); 412.8
- C-H: COC(=O)[CH]C(C)OC(C)=O + [H] (hydrogen atom); 402.1
- C-C: CO[C]=O + [CH2]C(C)OC(C)=O; 395.6
- C-C: COC(=O)CC(C)O[C]=O + [CH3] (methyl radical); 393.7
- C-C: COC(=O)C[CH]OC(C)=O + [CH3] (methyl radical); 380.1
- C-O: C[CH]CC(=O)OC + CC([O])=O; 377.4
- C-O: [CH3] (methyl radical) + CC(=O)OC(C)CC([O])=O; 368.5
- C-C: [CH2]C(=O)OC + C[CH]OC(C)=O; 356.9

CS(=O)C1NC1c1ccncc1:

- C-H: CS(=O)C1NC1c1[c]cncc1 + [H] (hydrogen atom); 474.8
- C-C: CS(=O)C1[CH]N1 + [c]1ccncc1; 463.0
- C-H: CS(=O)C1NC1c1c[c]ncc1 + [H] (hydrogen atom); 449.3
- C-H: CS(=O)[C]1NC1c1ccncc1 + [H] (hydrogen atom); 433.7
- C-H: [CH2]S(=O)C1NC1c1ccncc1 + [H] (hydrogen atom); 428.6
- C-H: CS(=O)C1N[C]1c1ccncc1 + [H] (hydrogen atom); 412.0
- N-H: CS(=O)C1[N]C1c1ccncc1 + [H] (hydrogen atom); 408.5
- C-S: C[S]=O + [CH]1NC1c1ccncc1; 261.7
- C-S: [CH3] (methyl radical) + O=[S]C1NC1c1ccncc1; 230.7

C#CCC(=O)NCNC(C)=O:

- C-H: [C]#CCC(=O)NCNC(C)=O + [H] (hydrogen atom); 559.8
- C-C: [C]#C + [CH2]C(=O)NCNC(C)=O; 508.0
- N-H: C#CCC(=O)[N]CNC(C)=O + [H] (hydrogen atom); 469.9
- C-N: C#CC[C]=O + CC(=O)NC[NH]; 426.2
- C-N: C#CCC(=O)NC[NH] + C[C]=O (acetyl radical); 413.7
- C-H: C#CCC(=O)NCNC([CH2])=O + [H] (hydrogen atom); 411.4
- C-N: C#CCC([NH])=O + [CH2]NC(C)=O; 402.9
- C-N: C#CCC(=O)N[CH2] + CC([NH])=O; 389.1
- C-H: C#CCC(=O)N[CH]NC(C)=O + [H] (hydrogen atom); 382.9
- C-C: C#CCC(=O)NCN[C]=O + [CH3] (methyl radical); 374.0
- C-H: C#C[CH]C(=O)NCNC(C)=O + [H] (hydrogen atom); 361.7
- C-C: C#C[CH2] + CC(=O)NCN[C]=O; 325.8

CS(=O)C1CCO1:

- C-H: CS(=O)C1[CH]CO1 + [H] (hydrogen atom); 426.9
- C-H: [CH2]S(=O)C1CCO1 + [H] (hydrogen atom); 423.6
- C-H: CS(=O)C1C[CH]O1 + [H] (hydrogen atom); 410.7
- C-H: CS(=O)[C]1CCO1 + [H] (hydrogen atom); 397.7
- C-S: [CH3] (methyl radical) + O=[S]C1CCO1; 234.2
- C-S: C[S]=O + [CH]1CCO1; 218.8

OCC1CC(Br)CO1:

- O-H: [O]CC1CC(Br)CO1 + [H] (hydrogen atom); 447.8
- C-H: OCC1C[C](Br)CO1 + [H] (hydrogen atom); 409.1
- C-O: [OH] (hydroxyl radical) + [CH2]C1CC(Br)CO1; 405.2
- C-H: OCC1[CH]C(Br)CO1 + [H] (hydrogen atom); 404.4
- C-H: O[CH]C1CC(Br)CO1 + [H] (hydrogen atom); 401.4
- C-H: OC[C]1CC(Br)CO1 + [H] (hydrogen atom); 394.9
- C-H: OCC1CC(Br)[CH]O1 + [H] (hydrogen atom); 373.8
- C-C: [CH2]O + BrC1C[CH]OC1; 357.6
- C-Br: OCC1C[CH]CO1 + [Br] (bromine atom); 289.4

CN(C)c1ncccc1[N+](=O)[O-]:

- C-H: CN(C)c1nc[c]cc1[N+](=O)[O-] + [H] (hydrogen atom); 482.7
- C-H: CN(C)c1ncc[c]c1[N+](=O)[O-] + [H] (hydrogen atom); 478.3
- C-H: CN(C)c1n[c]ccc1[N+](=O)[O-] + [H] (hydrogen atom); 447.9
- C-N: C[N]C + O=[N+]([O-])c1[c]nccc1; 395.7
- C-H: [CH2]N(C)c1ncccc1[N+](=O)[O-] + [H] (hydrogen atom); 385.5
- C-N: [CH3] (methyl radical) + C[N]c1ncccc1[N+](=O)[O-]; 318.3
- C-N: CN(C)c1[c]cccn1 + O=[N+][O-]; 277.6